**Reaction energies, computed (gas phase, 298.15 K, from a machine-learned potential, ±0.02 eV)**

reaction: reaction enthalpy (eV) | ΔG (eV) | log10 K
- C=CN1CCC(N)C1N + hydrogen chloride, Cl ⇌ CC(Cl)N1CCC(N)C1N: -0.772 | -0.300 | 5.1
- CN(C)CN=CCCN + methane, C ⇌ CC=NCN(C)C + ethylamine, CCN: 0.128 | 0.021 | -0.4
- CSC(C)CCl + methane, C ⇌ chloroethane, CCCl + CCSC: 0.207 | 0.113 | -1.9
- NC1=CC1CCl + hydrogen bromide, Br ⇌ NC1(Br)CC1CCl: -1.588 | -1.083 | 18.3
- CC(=O)CC1CN=NN1 + hydrogen cyanide, C#N ⇌ CC(O)(C#N)CC1CN=NN1: -0.425 | 0.100 | -1.7
- O=CC#CCF + methylamine, CN ⇌ CN=CC#CCF + water, O: -0.329 | -0.267 | 4.5
- CSCC#CCBr + hydrogen chloride, Cl ⇌ CSCC#CCCl + hydrogen bromide, Br: 0.126 | 0.118 | -2.0
- C=C(COC)C1CO1 + hydrogen chloride, Cl ⇌ COCC(C)(Cl)C1CO1: -0.737 | -0.258 | 4.4